**Computed vibrations (gas phase, harmonic)**

CC(=O)O[C@@H](C)CP(C)C, C7H15O2P:

Vibrational wavenumbers, cm⁻¹: 25, 39, 52, 84, 103, 155, 182, 196, 210, 224, 239, 282, 297, 318, 393, 450, 476, 612, 649, 687, 729, 760, 800, 830, 860, 888, 924, 931, 966, 979, 1039, 1066, 1074, 1088, 1174, 1235, 1254, 1290, 1318, 1334, 1374, 1397, 1414, 1423, 1457, 1465, 1469, 1477, 1480, 1481, 1488, 1498, 1507, 1788, 3024, 3028, 3031, 3047, 3066, 3076, 3092, 3112, 3117, 3128, 3128, 3130, 3137, 3141, 3182
Zero-point energy: 133.5 kcal/mol
Entropy at 298.15 K (vibrations below 60 cm^-1 counted as 60): 483.4 J/(mol K)
Rotational constants (GHz): 1.845, 0.604, 0.533

C=CCC(=O)N(C)CC#N, C7H10N2O:

Vibrational wavenumbers, cm⁻¹: 40, 58, 80, 120, 130, 158, 186, 286, 314, 351, 400, 420, 480, 552, 579, 614, 727, 803, 911, 930, 949, 954, 974, 1018, 1041, 1088, 1144, 1158, 1213, 1260, 1316, 1325, 1360, 1377, 1436, 1460, 1462, 1478, 1496, 1497, 1535, 1691, 1734, 2292, 3032, 3053, 3077, 3097, 3103, 3144, 3148, 3161, 3184, 3239
Zero-point energy: 102.4 kcal/mol
Entropy at 298.15 K (vibrations below 60 cm^-1 counted as 60): 433.9 J/(mol K)
Rotational constants (GHz): 1.889, 1.008, 0.915

COC(=O)c1ccnc(NC(C)=O)n1, C8H9N3O3:

Vibrational wavenumbers, cm⁻¹: 32, 44, 77, 85, 110, 159, 194, 195, 200, 223, 312, 344, 367, 394, 440, 494, 565, 571, 586, 691, 709, 711, 794, 812, 814, 874, 880, 991, 1005, 1012, 1035, 1054, 1064, 1101, 1186, 1187, 1226, 1229, 1285, 1325, 1361, 1416, 1435, 1456, 1474, 1482, 1494, 1497, 1506, 1537, 1626, 1630, 1766, 1783, 3068, 3071, 3147, 3152, 3178, 3186, 3187, 3244, 3602
Zero-point energy: 109.6 kcal/mol
Entropy at 298.15 K (vibrations below 60 cm^-1 counted as 60): 481.1 J/(mol K)
Rotational constants (GHz): 1.053, 0.472, 0.327

C=C(C=O)c1ncc(C#N)nc1P(C)C, C10H10N3OP:

Vibrational wavenumbers, cm⁻¹: 48, 64, 74, 100, 109, 129, 151, 152, 192, 204, 220, 224, 262, 274, 316, 350, 398, 423, 466, 481, 535, 590, 623, 656, 678, 684, 697, 726, 730, 828, 841, 891, 904, 931, 944, 957, 978, 980, 1017, 1092, 1178, 1192, 1258, 1311, 1325, 1335, 1358, 1391, 1436, 1462, 1472, 1474, 1477, 1488, 1553, 1583, 1676, 1748, 2287, 2957, 3035, 3037, 3124, 3126, 3137, 3147, 3150, 3195, 3250
Zero-point energy: 114.5 kcal/mol
Entropy at 298.15 K (vibrations below 60 cm^-1 counted as 60): 521.0 J/(mol K)
Rotational constants (GHz): 0.729, 0.455, 0.334